Geometry and vibrations (calculated, gas phase, Å, at the energy minimum)

**CN(C)CC(=O)c1nnn(C)n1, C6H11N5O**

23
CN(C)CC(=O)c1nnn(C)n1 C6H11N5O
C -0.03 -1.24 -0.30
N -0.33 1.56 0.91
H 1.23 1.06 2.22
C -1.17 2.69 0.56
H -1.98 0.34 0.62
H -1.82 2.41 -0.27
C -0.27 -0.83 1.11
H -1.79 3.02 1.40
H 1.11 -2.80 -3.88
O 0.24 -1.43 2.03
H 1.43 -3.99 -2.59
H 2.54 -2.62 -2.82
N 0.71 -2.14 -1.98
C 1.51 -2.95 -2.88
C 0.61 1.91 1.96
H 0.09 2.25 2.88
H -0.54 3.52 0.25
H -1.48 0.44 2.33
N -0.31 -1.40 -2.40
N 0.92 -2.08 -0.68
C -1.13 0.40 1.29
H 1.25 2.72 1.62
N -0.79 -0.82 -1.34

Vibrational wavenumbers, cm⁻¹: 34, 51, 52, 80, 130, 163, 170, 251, 254, 282, 316, 360, 391, 420, 427, 527, 622, 676, 706, 747, 790, 884, 988, 1038, 1053, 1066, 1074, 1080, 1125, 1149, 1159, 1198, 1220, 1252, 1307, 1309, 1310, 1388, 1404, 1429, 1446, 1456, 1469, 1487, 1493, 1494, 1506, 1508, 1512, 1518, 1534, 1772, 2948, 2952, 2987, 3082, 3082, 3085, 3105, 3131, 3133, 3169, 3193
Zero-point energy: 5.080 eV
Entropy at 298.15 K (vibrations below 60 cm^-1 counted as 60): 463.4 J/(mol K)
Rotational constants (GHz): 1.884, 0.546, 0.480

**C=C(/C=C\SC)C(C)=O, C7H10OS**

19
C=C(/C=C\SC)C(C)=O C7H10OS
H -2.57 2.96 1.93
O 2.05 -0.02 -2.21
C 0.32 -0.58 -0.71
H 2.32 -2.63 -0.56
H 0.31 1.42 -1.52
C -0.32 -1.56 -0.05
S -1.53 0.80 1.66
H -2.43 2.05 3.44
H 2.95 -2.31 -2.20
C 1.52 -0.89 -1.55
C 2.06 -2.30 -1.57
H -1.00 2.87 2.78
H -1.22 -1.39 0.51
H -1.01 2.53 0.08
C -0.82 1.47 0.22
C -1.91 2.33 2.53
H 0.04 -2.58 -0.09
H 1.32 -2.99 -1.97
C -0.08 0.83 -0.71

Vibrational wavenumbers, cm⁻¹: 26, 53, 73, 137, 160, 172, 219, 241, 300, 363, 442, 453, 541, 612, 652, 701, 719, 754, 760, 833, 937, 947, 965, 978, 993, 1008, 1050, 1143, 1229, 1317, 1357, 1391, 1409, 1456, 1479, 1484, 1490, 1491, 1628, 1654, 1740, 3053, 3053, 3126, 3147, 3155, 3163, 3166, 3171, 3200, 3259
Zero-point energy: 4.144 eV
Entropy at 298.15 K (vibrations below 60 cm^-1 counted as 60): 430.8 J/(mol K)
Rotational constants (GHz): 3.777, 0.615, 0.547

**COC(=O)[C@@](Br)(NB(O)O)c1ccoc1[P@](C)CSC, C10H16BBrNO5PS**

36
COC(=O)[C@@](Br)(NB(O)O)c1ccoc1[P@](C)CSC C10H16BBrNO5PS
H 0.79 -0.49 3.30
H 1.43 1.93 2.81
H 0.58 3.00 1.67
O 2.58 0.23 1.16
Br 1.11 -1.63 -3.27
H 0.60 3.73 -3.42
H -3.76 -1.55 -2.14
H -0.10 -1.58 2.21
C 0.45 -0.40 -1.75
O 2.07 2.22 -2.29
C -0.70 -1.27 -1.22
C 2.95 -0.60 -0.88
H -0.93 0.77 -2.65
O -1.83 -1.03 -1.90
C 1.38 0.22 0.51
C 1.56 -0.29 -0.75
O 0.05 2.96 -3.24
H -2.69 -2.91 -1.68
O -0.59 -2.07 -0.33
H -3.17 -1.71 -0.46
H -0.28 2.38 3.08
H 4.52 -0.32 0.68
C 0.47 2.14 2.33
H -2.59 -2.08 2.37
C -2.80 -1.05 2.66
S -1.53 -0.44 3.78
B 0.76 2.00 -2.59
H -2.87 -0.42 1.77
C -0.10 -0.59 2.68
N 0.00 0.82 -2.26
H 2.50 1.51 -1.80
P -0.14 0.70 1.37
C -2.93 -1.86 -1.51
H 3.44 -1.04 -1.73
C 3.51 -0.27 0.31
H -3.75 -1.01 3.20

Vibrational wavenumbers, cm⁻¹: 24, 33, 45, 48, 57, 68, 79, 90, 101, 103, 108, 131, 150, 154, 160, 172, 190, 198, 205, 233, 254, 268, 283, 303, 310, 321, 371, 391, 408, 472, 481, 500, 550, 600, 626, 632, 663, 683, 684, 709, 719, 739, 770, 771, 790, 793, 800, 879, 888, 905, 906, 921, 931, 986, 994, 1020, 1034, 1044, 1077, 1090, 1142, 1150, 1186, 1186, 1193, 1215, 1236, 1295, 1320, 1326, 1356, 1360, 1425, 1430, 1453, 1471, 1473, 1476, 1479, 1490, 1498, 1506, 1511, 1539, 1592, 1797, 3038, 3039, 3047, 3068, 3114, 3127, 3133, 3135, 3146, 3153, 3186, 3268, 3289, 3598, 3828, 3886
Zero-point energy: 7.320 eV
Entropy at 298.15 K (vibrations below 60 cm^-1 counted as 60): 690.7 J/(mol K)
Rotational constants (GHz): 0.317, 0.176, 0.153

**C=CCO/C=C/B(O)O, C5H9BO3**

18
C=CCO/C=C/B(O)O C5H9BO3
C 0.79 -0.46 1.10
C -1.07 0.31 -0.86
H 1.67 1.39 0.58
H 1.13 -2.50 2.72
O 0.04 1.14 -0.55
H -2.22 2.01 -1.66
H -1.90 -0.57 -3.30
C -1.89 1.00 -1.90
H -1.66 0.15 0.05
H -0.72 -0.66 -1.22
H -0.02 -1.15 0.91
H -2.85 0.94 -3.77
B 1.86 -0.77 2.17
O 1.86 -1.92 2.92
C -2.23 0.43 -3.05
H 3.47 -0.19 3.08
C 0.87 0.69 0.41
O 2.87 0.12 2.39

Vibrational wavenumbers, cm⁻¹: 49, 62, 93, 120, 149, 198, 285, 326, 406, 439, 481, 496, 550, 609, 655, 664, 828, 887, 941, 952, 998, 1002, 1012, 1016, 1024, 1034, 1180, 1201, 1270, 1278, 1317, 1363, 1394, 1405, 1418, 1469, 1513, 1660, 1702, 3012, 3064, 3148, 3170, 3174, 3203, 3243, 3870, 3899
Zero-point energy: 3.920 eV
Entropy at 298.15 K (vibrations below 60 cm^-1 counted as 60): 416.8 J/(mol K)
Rotational constants (GHz): 5.382, 0.554, 0.512

**C=CCO/C=C\B(O)O, C5H9BO3**

18
C=CCO/C=C\B(O)O C5H9BO3
H -1.08 1.50 -0.58
B -2.21 0.80 0.82
O 0.63 0.71 0.05
H -0.12 -1.30 -1.24
H 0.99 -0.55 1.65
O -2.01 1.52 -0.32
H -4.09 1.23 0.81
O -3.47 0.73 1.34
C -1.06 0.04 1.55
C 0.21 0.01 1.14
H 2.92 -1.16 -1.62
H 0.95 -2.45 -2.21
C 1.94 -0.86 -1.27
H -1.28 -0.52 2.46
H 2.60 0.26 0.43
H 2.27 1.23 -0.99
C 1.93 0.37 -0.42
C 0.87 -1.57 -1.59

Vibrational wavenumbers, cm⁻¹: 26, 62, 108, 128, 170, 280, 312, 320, 360, 451, 555, 567, 602, 672, 691, 720, 789, 800, 914, 951, 966, 970, 1013, 1034, 1045, 1073, 1104, 1170, 1231, 1312, 1320, 1349, 1408, 1425, 1456, 1463, 1503, 1674, 1700, 3021, 3093, 3147, 3154, 3165, 3195, 3254, 3808, 3859
Zero-point energy: 3.929 eV
Entropy at 298.15 K (vibrations below 60 cm^-1 counted as 60): 408.0 J/(mol K)
Rotational constants (GHz): 3.429, 0.804, 0.782

**C=C[C@@H]([SiH3])O/C=C/[C@@H]1CO1, C7H12O2Si**

22
C=C[C@@H]([SiH3])O/C=C/[C@@H]1CO1 C7H12O2Si
C -0.65 2.80 2.37
Si 1.40 -1.99 -2.37
C -0.89 -0.73 -1.38
H -0.95 3.14 1.39
H -1.15 3.24 3.22
H 0.51 -1.70 -0.08
O 1.31 0.10 -0.73
H 1.33 -1.18 -3.60
H -2.93 -1.24 -1.49
C 0.51 -1.06 -0.98
H -1.86 -2.38 -0.51
O 0.76 2.62 2.53
H -0.57 -0.28 1.24
C 1.03 0.82 0.39
H -0.99 0.17 -1.99
H -0.16 0.96 3.44
C -1.95 -1.49 -1.11
H 0.70 -3.27 -2.58
H 2.80 -2.24 -2.00
C 0.10 0.57 1.31
C -0.06 1.46 2.48
H 1.69 1.67 0.48

Vibrational wavenumbers, cm⁻¹: 45, 57, 71, 105, 137, 150, 191, 206, 227, 261, 338, 442, 468, 530, 589, 605, 644, 682, 805, 812, 840, 894, 923, 928, 942, 957, 961, 972, 981, 1008, 1019, 1073, 1103, 1143, 1163, 1177, 1215, 1228, 1282, 1303, 1311, 1321, 1351, 1431, 1455, 1523, 1679, 1704, 2258, 2267, 2272, 3004, 3110, 3126, 3142, 3160, 3210, 3210, 3217, 3239
Zero-point energy: 4.678 eV
Entropy at 298.15 K (vibrations below 60 cm^-1 counted as 60): 455.2 J/(mol K)
Rotational constants (GHz): 2.397, 0.511, 0.445